**Bonds broken and formed (calculated, isolated molecules, 298.15 K, bond dissociation enthalpies in kJ/mol, machine-learned potential, ±2 kJ/mol)**

Fc1ccccn1 + N → Nc1ccc(F)nc1 + [H][H]; broken C-H in Fc1ccccn1 480.1, N-H in N 448.6; formed C-N in Nc1ccc(F)nc1 437.2, H-H in [H][H] 435.4; ΔH 928.7 - 872.6 = 56.1 kJ/mol

CC(=O)N(C)Cc1ccncc1 + [H][H] → CC(=O)NCc1ccncc1 + C; broken N-C in CC(=O)N(C)Cc1ccncc1 377.1, H-H in [H][H] 435.4; formed N-H in CC(=O)NCc1ccncc1 452.3, C-H in C 438.0; ΔH 812.5 - 890.3 = -77.8 kJ/mol

FCC=Cc1cccc(CF)c1 + S → FCC=Cc1cccc(S)c1 + CF; broken C-C in FCC=Cc1cccc(CF)c1 432.6, S-H in S 380.5; formed C-S in FCC=Cc1cccc(S)c1 366.7, C-H in CF 422.7; ΔH 813.1 - 789.4 = 23.7 kJ/mol

Nc1ccc(-c2ccc[nH]2)cc1 + ClCl → Nc1ccc(-c2[nH]ccc2Cl)cc1 + Cl; broken C-H in Nc1ccc(-c2ccc[nH]2)cc1 498.3, Cl-Cl in ClCl 242.0; formed C-Cl in Nc1ccc(-c2[nH]ccc2Cl)cc1 424.7, H-Cl in Cl 431.1; ΔH 740.3 - 855.8 = -115.5 kJ/mol

c1coc(C2CC2)n1 + S → SC1CC1 + c1cocn1; broken C-C in c1coc(C2CC2)n1 514.1, S-H in S 380.5; formed C-S in SC1CC1 349.3, C-H in c1cocn1 498.5; ΔH 894.6 - 847.8 = 46.8 kJ/mol

CSCC(C)CCN + Br → CSCC(C)CCBr + N; broken C-N in CSCC(C)CCN 354.8, Br-H in Br 364.7; formed C-Br in CSCC(C)CCBr 299.1, N-H in N 448.6; ΔH 719.5 - 747.7 = -28.2 kJ/mol

CC(C)c1ccc([N+](=O)[O-])cc1 + N → Nc1ccc([N+](=O)[O-])cc1 + CCC; broken C-C in CC(C)c1ccc([N+](=O)[O-])cc1 426.8, N-H in N 448.6; formed C-N in Nc1ccc([N+](=O)[O-])cc1 446.4, C-H in CCC 411.8; ΔH 875.4 - 858.2 = 17.2 kJ/mol